## Calculated molecules in contact (gas phase, best geometry found, against the relaxed molecules far apart, from a machine-learned potential, ±0.1 kcal/mol)

pair,interaction energy (kcal/mol)
c1ccncc1 with C=CC=O,-4.0